# Tautomers, computed (isolated molecules, 298.15 K, ±0.9 kcal/mol)

tautomer A	tautomer B	ΔH (A to B) (kcal/mol)	ΔG (A to B) (kcal/mol)	B at equilibrium (%)
O=[N+]([O-])c1ncccc1N=C(O)C12CCCNCC1CCC2	O=C(Nc1cccnc1[N+](=O)[O-])C12CCCNCC1CCC2	-17.7	-16.9	>99